Acidities (computed, isolated molecules, 298.15 K, from a machine-learned potential, ±0.4 kcal/mol)

**CC(=O)C=[N+](C)[O-]**

ion formed,atom,deprotonation enthalpy (kcal/mol)
[CH2-]C(=O)C=[N+](C)[O-],C,352.8

**CC(=O)CC=[N+](C)[O-]**

ion formed,atom,deprotonation enthalpy (kcal/mol)
CC(=O)[CH-]C=[N+](C)[O-],C,342.6
[CH2-]C(=O)CC=[N+](C)[O-],C,360.1

**C[N+]([O-])=CC(N)=O**

ion formed,atom,deprotonation enthalpy (kcal/mol)
C[N+]([O-])=CC([NH-])=O,N,351.8